**Conformers (calculated, gas phase, atoms numbered as in the SMILES, hydrogens last, ±0.4 kJ/mol)**

CO/C=C/C=N/CCl:

conformer: shape | energy above the lowest (kJ/mol)
- 1: C1-O2-C3-C4 0°; C3-C4-C5-N6 -180°; C5-N6-C7-Cl8 -112° | 0.00
- 2: C1-O2-C3-C4 0°; C3-C4-C5-N6 -2°; C5-N6-C7-Cl8 -110° | 9.81
- 3: C1-O2-C3-C4 -177°; C3-C4-C5-N6 -179°; C5-N6-C7-Cl8 -110° | 10.05
- 4: C1-O2-C3-C4 0°; C3-C4-C5-N6 -180°; C5-N6-C7-Cl8 179° | 10.23
- 5: C1-O2-C3-C4 -179°; C3-C4-C5-N6 -3°; C5-N6-C7-Cl8 -112° | 16.59

CO/C=C\C=N/CCl:

- 1: C1-O2-C3-C4 -173°; C3-C4-C5-N6 -179°; C5-N6-C7-Cl8 -74° | 0.00
- 2: C1-O2-C3-C4 -177°; C3-C4-C5-N6 179°; C5-N6-C7-Cl8 -176° | 5.01
- 3: C1-O2-C3-C4 0°; C3-C4-C5-N6 -174°; C5-N6-C7-Cl8 -76° | 11.49

CO/C=C\C=N\CCl:

- 1: C1-O2-C3-C4 170°; C3-C4-C5-N6 -180°; C5-N6-C7-Cl8 0° | 0.00
- 2: C1-O2-C3-C4 174°; C3-C4-C5-N6 179°; C5-N6-C7-Cl8 -113° | 11.58
- 3: C1-O2-C3-C4 -177°; C3-C4-C5-N6 179°; C5-N6-C7-Cl8 -180° | 21.20
- 4: C1-O2-C3-C4 1°; C3-C4-C5-N6 -179°; C5-N6-C7-Cl8 -110° | 23.25

CC(C)(C)[C@H]1[C@H](F)[C@@]1(S)NC(=O)c1cnsn1:

- 1: C1-C2-C5-C6 -144°; C6-C8-S9-H29 71°; C6-C8-N10-C11 -73°; C8-N10-C11-O12 8°; N10-C11-C13-C14 -177° | 0.00
- 2: C1-C2-C5-C6 -41°; C6-C8-S9-H29 -151°; C6-C8-N10-C11 153°; C8-N10-C11-O12 -7°; N10-C11-C13-C14 180° | 2.80
- 3: C1-C2-C5-C6 -18°; C6-C8-S9-H29 -139°; C6-C8-N10-C11 -64°; C8-N10-C11-O12 9°; N10-C11-C13-C14 -178° | 7.84

CC(C)(C)[C@H]1[C@@H](F)[C@]1(S)NC(=O)c1cnsn1:

- 1: C1-C2-C5-C6 102°; C6-C8-S9-H29 -71°; C6-C8-N10-C11 76°; C8-N10-C11-O12 -8°; N10-C11-C13-C14 178° | 0.00
- 2: C1-C2-C5-C6 96°; C6-C8-S9-H29 151°; C6-C8-N10-C11 -143°; C8-N10-C11-O12 8°; N10-C11-C13-C14 -177° | 2.63
- 3: C1-C2-C5-C6 95°; C6-C8-S9-H29 140°; C6-C8-N10-C11 69°; C8-N10-C11-O12 -10°; N10-C11-C13-C14 178° | 10.02

CC(C)(C)[C@H]1[C@@H](F)[C@@]1(S)NC(=O)c1cnsn1:

- 1: C1-C2-C5-C6 -170°; C6-C8-S9-H29 -148°; C6-C8-N10-C11 154°; C8-N10-C11-O12 -5°; N10-C11-C13-C14 -180° | 0.00
- 2: C1-C2-C5-C6 -147°; C6-C8-S9-H29 80°; C6-C8-N10-C11 -76°; C8-N10-C11-O12 4°; N10-C11-C13-C14 -178° | 3.58
- 3: C1-C2-C5-C6 79°; C6-C8-S9-H29 79°; C6-C8-N10-C11 -76°; C8-N10-C11-O12 4°; N10-C11-C13-C14 -178° | 4.69
- 4: C1-C2-C5-C6 -50°; C6-C8-S9-H29 66°; C6-C8-N10-C11 150°; C8-N10-C11-O12 -6°; N10-C11-C13-C14 180° | 6.90
- 5: C1-C2-C5-C6 -43°; C6-C8-S9-H29 -128°; C6-C8-N10-C11 -72°; C8-N10-C11-O12 6°; N10-C11-C13-C14 -178° | 12.58